Enthalpies of homolysis, calculated (gas phase, 298.15 K, some bonds left out, ±0.5 kcal/mol)

**NCC(=O)OCC(F)(F)F**

| bond | radicals formed | enthalpy of homolysis (kcal/mol) |
| --- | --- | --- |
| C-F | NCC(=O)OC[C](F)F + [F] | 126.9 |
| N-H | [NH]CC(=O)OCC(F)(F)F + [H] | 101.2 |
| C-H | NCC(=O)O[CH]C(F)(F)F + [H] | 99.9 |
| C-O | NC[C]=O + [O]CC(F)(F)F | 99.2 |
| C-C | [CH2]OC(=O)CN + F[C](F)F | 96.3 |
| C-C | [CH2]N + O=[C]OCC(F)(F)F | 88.3 |
| C-N | [NH2] + [CH2]C(=O)OCC(F)(F)F | 82.6 |
| C-H | N[CH]C(=O)OCC(F)(F)F + [H] | 79.9 |

**O=CC1CCCC(C(=O)O)N1**

| bond | radicals formed | enthalpy of homolysis (kcal/mol) |
| --- | --- | --- |
| C-O | O=[C]C1CCCC(C=O)N1 + [OH] | 110.0 |
| C-H | O=CC1CC[CH]C(C(=O)O)N1 + [H] | 101.3 |
| C-H | O=CC1C[CH]CC(C(=O)O)N1 + [H] | 99.8 |
| N-H | O=CC1CCCC(C(=O)O)[N]1 + [H] | 97.3 |
| C-H | O=[C]C1CCCC(C(=O)O)N1 + [H] | 88.8 |
| C-C | O=CC1CCC[CH]N1 + O=[C]O | 86.1 |
| C-C | [CH]=O + O=C(O)C1CCC[CH]N1 | 76.4 |

**Cc1ccc(C(=COC(F)(F)F)C2CC2)cc1**

| bond | radicals formed | enthalpy of homolysis (kcal/mol) |
| --- | --- | --- |
| C-F | Cc1ccc(C(=CO[C](F)F)C2CC2)cc1 + [F] | 128.4 |
| C-C | Cc1cc[c]cc1 + FC(F)(F)OC=[C]C1CC1 | 114.6 |
| C-H | Cc1[c]cc(C(=COC(F)(F)F)C2CC2)cc1 + [H] | 112.6 |
| C-H | Cc1c[c]c(C(=COC(F)(F)F)C2CC2)cc1 + [H] | 112.4 |
| C-H | Cc1ccc(C(=[C]OC(F)(F)F)C2CC2)cc1 + [H] | 112.2 |
| C-O | [CH]=C(c1ccc(C)cc1)C1CC1 + [O]C(F)(F)F | 109.9 |
| C-H | Cc1ccc(C(=COC(F)(F)F)C2[CH]C2)cc1 + [H] | 108.7 |
| C-C | Cc1ccc([C]=COC(F)(F)F)cc1 + [CH]1CC1 | 104.3 |
| C-C | [CH3] + FC(F)(F)OC=C(c1cc[c]cc1)C1CC1 | 103.5 |
| C-H | Cc1ccc(C(=COC(F)(F)F)[C]2CC2)cc1 + [H] | 95.2 |
| C-H | [CH2]c1ccc(C(=COC(F)(F)F)C2CC2)cc1 + [H] | 89.2 |
| C-O | Cc1ccc(C(=C[O])C2CC2)cc1 + F[C](F)F | 71.8 |